Calculated bonds broken and formed (gas phase, 298.15 K, bond dissociation enthalpies in kJ/mol, from a machine-learned potential, ±2 kJ/mol)

Cc1cccc(CF)c1 + hydrogen sulfide (S) -> Cc1cccc(S)c1 + fluoromethane (CF); broken C-C in Cc1cccc(CF)c1 431.5, S-H in hydrogen sulfide (S) 380.5; formed C-S in Cc1cccc(S)c1 366.6, C-H in fluoromethane (CF) 422.7; ΔH 812.0 - 789.3 = 22.7 kJ/mol